Calculated positions (Å) and forces (kcal/mol/Å, ±0.2), one bond to hydrogen stretched or pressed. Atoms in the order of the SMILES, hydrogens last

molecule                    bond    relaxed length (Å)  length (Å)  force on H, away from its neighbour (kcal/mol/Å)  energy above the relaxed shape (kcal/mol)
S[C@@H]1N[C@@H]1[C@H]1CO1   C6–H14  1.083               0.996       88.4                                              3.5
O=CC[C@@H]1CO1              C5–H11  1.081               0.995       88.1                                              3.5
CC(=O)CCC(=O)CN             C5–H16  1.093               1.420       -100.9                                            22.4
O=C(O)C[C@@H](Cl)Cc1ccncc1  C7–H19  1.090               1.307       -90.7                                             12.2
NCCC(=O)/C=C\[SiH3]         C3–H13  1.094               1.204       -59.0                                             3.6
CP(C)COC(=N)CCC(=O)O        C1–H15  1.089               1.198       -61.4                                             3.7

S[C@@H]1N[C@@H]1[C@H]1CO1

S1: at (-0.065, 1.529, -2.131); force (0.0, 0.1, -0.1)
C2: at (-0.645, 1.564, -0.442); force (0.0, 0.3, 0.3)
N3: at (0.338, 1.736, 0.638); force (0.3, 0.1, 0.1)
C4: at (-0.360, 0.452, 0.496); force (-0.2, -0.4, -0.1)
C5: at (0.384, -0.752, 0.052); force (0.4, -0.9, -1.2)
C6: at (0.442, -1.943, 0.897); force (41.7, -1.9, -74.0)
O7: at (-0.431, -1.893, -0.235); force (-1.0, 0.9, -1.6)
H8: at (-0.689, 0.400, -2.488); force (0.0, -0.1, -0.1)
H9: at (-1.547, 2.139, -0.292); force (0.0, -0.1, 0.0)
H10: at (1.272, 1.648, 0.245); force (-0.3, 0.0, 0.0)
H11: at (-1.097, 0.261, 1.266); force (0.1, 0.2, -0.1)
H12: at (1.182, -0.583, -0.662); force (-0.2, 0.1, 0.1)
H13: at (1.275, -2.626, 0.801); force (0.7, 0.5, -1.4)
H14: at (-0.017, -1.931, 1.781); force (-41.5, 1.3, 78.1)

O=CC[C@@H]1CO1

O1: at (-0.108, -2.098, 0.863); force (0.6, 0.4, 0.2)
C2: at (0.746, -1.270, 1.071); force (-0.7, 0.1, -0.2)
C3: at (0.634, 0.173, 0.665); force (0.5, -0.6, 0.2)
C4: at (-0.653, 0.490, -0.032); force (0.8, 0.8, 0.1)
C5: at (-0.745, 0.487, -1.487); force (75.9, 13.4, 35.8)
O6: at (-0.667, 1.719, -0.760); force (0.2, 1.1, 1.2)
H7: at (1.680, -1.546, 1.590); force (0.0, -0.1, -0.1)
H8: at (0.750, 0.784, 1.566); force (-0.1, 0.0, 0.0)
H9: at (1.485, 0.420, 0.025); force (-0.2, 0.1, -0.1)
H10: at (-1.557, 0.297, 0.530); force (-0.2, -0.1, 0.1)
H11: at (-1.622, 0.312, -1.923); force (-77.9, -15.1, -38.3)
H12: at (0.135, 0.248, -2.071); force (1.1, 0.1, 1.2)

CC(=O)CCC(=O)CN

C1: at (3.128, -0.381, 0.324); force (0.3, 0.1, 0.7)
C2: at (1.724, 0.148, 0.419); force (-1.2, 2.1, -1.3)
O3: at (1.389, 1.187, -0.110); force (-0.2, -0.6, 0.4)
C4: at (0.733, -0.689, 1.200); force (-4.1, -3.8, 4.5)
C5: at (-0.672, -0.136, 1.083); force (-49.4, -45.1, 43.3)
C6: at (-1.164, -0.193, -0.349); force (-6.0, -4.7, 4.6)
O7: at (-0.794, -1.058, -1.112); force (1.3, 0.4, -0.1)
C8: at (-2.155, 0.876, -0.767); force (0.8, 0.9, 0.9)
N9: at (-2.687, 0.761, -2.105); force (-0.1, -0.4, 0.1)
H10: at (3.776, 0.358, -0.137); force (-0.4, -0.1, 0.1)
H11: at (3.504, -0.650, 1.311); force (0.0, -0.2, -0.1)
H12: at (3.121, -1.289, -0.279); force (0.0, -0.3, -0.2)
H13: at (0.778, -1.711, 0.824); force (0.2, -0.4, -0.2)
H14: at (1.063, -0.721, 2.241); force (0.1, -0.1, -0.1)
H15: at (-0.721, 0.890, 1.443); force (-4.5, -3.4, 4.3)
H16: at (-1.572, -0.906, 1.867); force (63.1, 55.3, -56.1)
H17: at (-2.971, 0.885, -0.039); force (0.3, -0.3, -0.1)
H18: at (-1.643, 1.835, -0.652); force (-0.3, 0.0, -0.3)
H19: at (-1.921, 0.765, -2.766); force (0.2, 0.1, -0.3)
H20: at (-3.126, -0.145, -2.216); force (0.1, 0.3, 0.1)

O=C(O)C[C@@H](Cl)Cc1ccncc1

O1: at (0.127, -2.101, 2.111); force (-0.4, 0.2, -0.3)
C2: at (-0.829, -1.901, 1.406); force (0.5, -0.1, -0.2)
O3: at (-2.082, -1.812, 1.884); force (0.1, 0.0, 0.3)
C4: at (-0.804, -1.734, -0.089); force (-0.6, 0.7, 1.3)
C5: at (0.605, -1.702, -0.652); force (5.2, 0.6, -3.6)
Cl6: at (0.462, -1.731, -2.444); force (-0.8, -0.3, -0.1)
C7: at (1.456, -0.510, -0.206); force (63.8, 0.6, -43.3)
C8: at (0.755, 0.815, -0.293); force (3.7, 0.0, -3.5)
C9: at (0.135, 1.365, 0.826); force (0.5, -1.3, 1.2)
C10: at (-0.538, 2.575, 0.710); force (-0.4, 0.6, -0.1)
N11: at (-0.629, 3.267, -0.428); force (0.1, -0.4, 0.2)
C12: at (-0.025, 2.739, -1.496); force (0.0, 0.1, -0.5)
C13: at (0.670, 1.536, -1.482); force (-0.8, 0.5, -0.2)
H14: at (-2.024, -1.947, 2.838); force (0.0, -0.1, -0.2)
H15: at (-1.351, -0.828, -0.349); force (0.0, -0.1, -0.1)
H16: at (-1.358, -2.568, -0.521); force (0.3, 0.1, -0.1)
H17: at (1.130, -2.617, -0.393); force (-0.1, 0.1, 0.1)
H18: at (1.743, -0.700, 0.827); force (3.6, 0.0, -1.8)
H19: at (2.544, -0.499, -0.931); force (-75.2, -1.0, 50.7)
H20: at (0.182, 0.862, 1.784); force (0.0, 0.3, -0.3)
H21: at (-1.023, 3.014, 1.573); force (0.2, -0.2, -0.1)
H22: at (-0.100, 3.312, -2.412); force (0.1, -0.3, 0.3)
H23: at (1.136, 1.168, -2.384); force (0.2, 0.0, 0.2)

NCCC(=O)/C=C\[SiH3]

N1: at (-2.674, 0.844, -0.370); force (1.0, 0.2, -0.3)
C2: at (-2.434, -0.485, 0.185); force (-0.8, -2.2, 1.0)
C3: at (-1.193, -1.090, -0.440); force (5.7, -49.1, 14.4)
C4: at (0.074, -0.360, -0.085); force (1.5, -4.0, -0.3)
O5: at (0.091, 0.585, 0.687); force (-1.0, 1.0, 0.8)
C6: at (1.335, -0.833, -0.704); force (-0.6, -0.1, -0.2)
C7: at (2.498, -0.234, -0.411); force (0.3, 0.1, -0.1)
Si8: at (2.696, 1.219, 0.763); force (0.0, 0.3, 0.3)
H9: at (-3.587, 1.178, -0.095); force (0.0, -0.3, -0.1)
H10: at (-1.997, 1.490, 0.014); force (-0.1, -0.1, -0.1)
H11: at (-2.322, -0.489, 1.274); force (0.1, 0.1, 0.3)
H12: at (-3.287, -1.115, -0.060); force (0.0, 0.2, 0.1)
H13: at (-1.051, -2.237, -0.102); force (-6.4, 56.3, -16.6)
H14: at (-1.284, -1.095, -1.530); force (0.3, -2.3, 0.8)
H15: at (1.274, -1.671, -1.389); force (0.0, 0.0, 0.0)
H16: at (3.389, -0.624, -0.892); force (-0.1, 0.0, 0.0)
H17: at (4.150, 1.507, 0.754); force (0.0, 0.1, 0.0)
H18: at (2.327, 0.876, 2.146); force (0.0, 0.1, -0.1)
H19: at (2.006, 2.428, 0.286); force (0.1, -0.2, 0.0)

CP(C)COC(=N)CCC(=O)O

C1: at (0.707, 2.056, 1.670); force (0.3, -9.1, -54.4)
P2: at (0.539, 0.491, 2.614); force (0.6, 0.7, -2.2)
C3: at (1.890, -0.496, 1.859); force (-0.2, -0.2, 0.8)
C4: at (-0.906, -0.248, 1.755); force (-0.5, -0.3, -0.3)
O5: at (-0.743, -0.235, 0.328); force (-0.2, -0.6, 0.1)
C6: at (-1.766, -0.748, -0.383); force (0.6, 0.4, 0.0)
N7: at (-2.779, -1.251, 0.191); force (-0.5, -0.2, -0.5)
C8: at (-1.523, -0.601, -1.863); force (0.3, 0.7, 0.5)
C9: at (-0.068, -0.814, -2.262); force (0.0, -0.4, 0.5)
C10: at (0.782, 0.401, -2.008); force (-0.5, 0.2, -0.5)
O11: at (0.398, 1.540, -2.024); force (0.2, -0.2, -0.1)
O12: at (2.074, 0.073, -1.808); force (0.0, -0.3, 0.1)
H13: at (-0.107, 2.728, 1.938); force (-0.6, 0.0, -1.9)
H14: at (1.642, 2.536, 1.960); force (-0.2, -0.4, -2.1)
H15: at (0.696, 1.886, 0.484); force (0.6, 9.6, 60.6)
H16: at (2.846, -0.097, 2.195); force (0.1, 0.1, -0.1)
H17: at (1.819, -1.525, 2.210); force (0.1, -0.1, 0.0)
H18: at (1.859, -0.485, 0.771); force (-0.2, 0.2, -0.3)
H19: at (-1.810, 0.303, 2.016); force (-0.1, 0.1, 0.1)
H20: at (-1.048, -1.274, 2.096); force (0.0, 0.0, -0.1)
H21: at (-3.438, -1.588, -0.504); force (0.2, 0.1, 0.4)
H22: at (-2.164, -1.307, -2.384); force (-0.3, -0.6, -0.4)
H23: at (-1.821, 0.406, -2.158); force (0.1, -0.2, 0.0)
H24: at (-0.006, -1.003, -3.335); force (0.0, -0.1, -0.2)
H25: at (0.374, -1.673, -1.760); force (-0.1, 0.3, -0.1)
H26: at (2.552, 0.907, -1.710); force (0.2, 0.3, 0.2)